Calculated acidities of N#CCC=CC(=O)CCO (isolated molecules, 298.15 K, ±0.5 kcal/mol)

ion formed,atom,deprotonation enthalpy (kcal/mol)
N#C[CH-]C=CC(=O)CCO,C,326.1
N#CCC=CC(=O)[CH-]CO,C,344.0
N#CCC=CC(=O)CC[O-],O,361.7